## Bond dissociation enthalpy by substituent (calculated, isolated molecules, 298.15 K, ±0.02 eV)

substituent: molecule | product | bond dissociation enthalpy (eV)
fluoro: O=[N+]([O-])CCCCCF | [CH2][N+](=O)[O-] + [CH2]CCCF | 3.939
phenyl: O=[N+]([O-])CCCCCc1ccccc1 | [CH2][N+](=O)[O-] + [CH2]CCCc1ccccc1 | 3.953
carbamoyl: NC(=O)CCCCC[N+](=O)[O-] | [CH2]CCCC(N)=O + [CH2][N+](=O)[O-] | 3.979
bromo: O=[N+]([O-])CCCCCBr | [CH2][N+](=O)[O-] + [CH2]CCCBr | 3.933
nitro: O=[N+]([O-])CCCCC[N+](=O)[O-] | [CH2][N+](=O)[O-] + [CH2]CCC[N+](=O)[O-] | 3.925

H: N#CC[SiH3] | [CH2]C#N + [SiH3] | 3.502
nitro: N#CC[SiH2][N+](=O)[O-] | [CH2]C#N + O=[N+]([O-])[SiH2] | 3.592
carboxy: N#CC[SiH2]C(=O)O | [CH2]C#N + O=C(O)[SiH2] | 3.517
oxiranyl: N#CC[SiH2]C1CO1 | [CH2]C#N + [SiH2]C1CO1 | 3.619
isopropyl: CC(C)[SiH2]CC#N | CC(C)[SiH2] + [CH2]C#N | 3.631

trifluoromethyl: CCCN(C)C(=O)CC(F)(F)F | CCCN(C)[C]=O + [CH2]C(F)(F)F | 3.681
formyl: CCCN(C)C(=O)CC=O | CCCN(C)[C]=O + [CH2]C=O | 3.358
hydroxymethyl: CCCN(C)C(=O)CCO | CCCN(C)[C]=O + [CH2]CO | 3.842
dimethylamino: CCCN(C)C(=O)CN(C)C | CCCN(C)[C]=O + [CH2]N(C)C | 3.323
bromo: CCCN(C)C(=O)CBr | CCCN(C)[C]=O + [CH2]Br | 3.597